Conformers, computed (isolated molecules, atoms numbered as in the SMILES, hydrogens last, machine-learned potential, ±0.1 kcal/mol):

O=C(Cc1ccncn1)[C@]12CCCC[C@H]1CC2

conformer: shape | energy above the lowest (kcal/mol)
- 1: O1-C2-C3-C4 -70°; C2-C3-C4-C5 66°; O1-C2-C10-C11 118° | 0.00
- 2: O1-C2-C3-C4 61°; C2-C3-C4-C5 -78°; O1-C2-C10-C11 106° | 0.60
- 3: O1-C2-C3-C4 -111°; C2-C3-C4-C5 80°; O1-C2-C10-C11 86° | 1.36
- 4: O1-C2-C3-C4 68°; C2-C3-C4-C5 -64°; O1-C2-C10-C11 -118° | 1.44
- 5: O1-C2-C3-C4 65°; C2-C3-C4-C5 -67°; O1-C2-C10-C11 112° | 1.76

O=C(Cc1ccncn1)[C@H]1COCSC1

- 1: O1-C2-C3-C4 -69°; C2-C3-C4-C5 74°; O1-C2-C10-C11 -12°; C2 on C10 equatorial | 0.00
- 2: O1-C2-C3-C4 -96°; C2-C3-C4-C5 97°; O1-C2-C10-C11 -158°; C2 on C10 axial | 0.16
- 3: O1-C2-C3-C4 -103°; C2-C3-C4-C5 87°; O1-C2-C10-C11 -85°; C2 on C10 equatorial | 0.39
- 4: O1-C2-C3-C4 -2°; C2-C3-C4-C5 65°; O1-C2-C10-C11 -164°; C2 on C10 axial | 0.63
- 5: O1-C2-C3-C4 -126°; C2-C3-C4-C5 -150°; O1-C2-C10-C11 -66°; C2 on C10 equatorial | 0.66

O=C(Cc1ccnnc1)C1CCCC1

- 1: O1-C2-C3-C4 -93°; C2-C3-C4-C5 60°; O1-C2-C10-C11 10° | 0.00
- 2: O1-C2-C3-C4 63°; C2-C3-C4-C5 -59°; O1-C2-C10-C11 -116° | 0.05
- 3: O1-C2-C3-C4 -66°; C2-C3-C4-C5 60°; O1-C2-C10-C11 111° | 0.09
- 4: O1-C2-C3-C4 -98°; C2-C3-C4-C5 -118°; O1-C2-C10-C11 12° | 0.65

O=C(Cc1ccnnc1)c1ccccc1

- 1: O1-C2-C3-C4 97°; C2-C3-C4-C5 -49°; O1-C2-C10-C11 6° | 0.00
- 2: O1-C2-C3-C4 -2°; C2-C3-C4-C5 -97°; O1-C2-C10-C11 0° | 0.69
- 3: O1-C2-C3-C4 -97°; C2-C3-C4-C5 -125°; O1-C2-C10-C11 179° | 0.83

O=C(Cc1ccno1)c1ccc2cnccc2c1

- 1: O1-C2-C3-C4 -108°; C2-C3-C4-C5 55°; O1-C2-C9-C10 0° | 0.00
- 2: O1-C2-C3-C4 108°; C2-C3-C4-C5 -60°; O1-C2-C9-C10 2° | 0.02
- 3: O1-C2-C3-C4 -108°; C2-C3-C4-C5 49°; O1-C2-C9-C10 178° | 0.76
- 4: O1-C2-C3-C4 -110°; C2-C3-C4-C5 50°; O1-C2-C9-C10 -180° | 0.76

O=C(Cc1ccon1)[C@]12CCCC[C@H]1CCCN2

- 1: O1-C2-C3-C4 -80°; C2-C3-C4-C5 56°; O1-C2-C9-C10 -101°; C2 on C9 equatorial; N18 on C9 axial; C15 on C14 equatorial; C2 on C9 axial; C10 on C9 equatorial; C13 on C14 axial | 0.00
- 2: O1-C2-C3-C4 77°; C2-C3-C4-C5 -60°; O1-C2-C9-C10 112°; C2 on C9 equatorial; N18 on C9 axial; C15 on C14 equatorial; C2 on C9 axial; C10 on C9 equatorial; C13 on C14 axial | 0.68
- 3: O1-C2-C3-C4 2°; C2-C3-C4-C5 56°; O1-C2-C9-C10 -91°; C2 on C9 equatorial; N18 on C9 axial; C15 on C14 equatorial; C2 on C9 axial; C10 on C9 equatorial; C13 on C14 axial | 1.10
- 4: O1-C2-C3-C4 -52°; C2-C3-C4-C5 57°; O1-C2-C9-C10 104°; C2 on C9 equatorial; N18 on C9 axial; C15 on C14 equatorial; C2 on C9 axial; C10 on C9 equatorial; C13 on C14 axial | 1.48
- 5: O1-C2-C3-C4 -96°; C2-C3-C4-C5 -128°; O1-C2-C9-C10 -96°; C2 on C9 equatorial; N18 on C9 axial; C15 on C14 equatorial; C2 on C9 axial; C10 on C9 equatorial; C13 on C14 axial | 3.39